# Computed reaction energies (isolated molecules, 298.15 K, ±2 kJ/mol)

{"reaction": "C=CCSC=CC1CC1 + Cl ⇌ CC(Cl)CSC=CC1CC1", "heat_of_reaction_kj_per_mol": -68.3, "gibbs_energy_of_reaction_kj_per_mol": -22.4}
{"reaction": "C=CCSC=CC1CC1 + O ⇌ OCCCSC=CC1CC1", "heat_of_reaction_kj_per_mol": -35.2, "gibbs_energy_of_reaction_kj_per_mol": 14.1}
{"reaction": "CCC(N)=S + ClCl ⇌ NC(=S)CCCl + Cl", "heat_of_reaction_kj_per_mol": -120.7, "gibbs_energy_of_reaction_kj_per_mol": -117.1}
{"reaction": "C=C(C)SC + Br ⇌ CSC(C)CBr", "heat_of_reaction_kj_per_mol": -66.4, "gibbs_energy_of_reaction_kj_per_mol": -22.4}
{"reaction": "C=C(C)SC + ClCl ⇌ C=C(C)SCCl + Cl", "heat_of_reaction_kj_per_mol": -111.5, "gibbs_energy_of_reaction_kj_per_mol": -108.7}
{"reaction": "NC(=O)COB(O)O + C ⇌ CCOB(O)O + NC=O", "heat_of_reaction_kj_per_mol": 32.1, "gibbs_energy_of_reaction_kj_per_mol": 23.2}
{"reaction": "NC(=O)COB(O)O + C ⇌ CC(N)=O + COB(O)O", "heat_of_reaction_kj_per_mol": 20.5, "gibbs_energy_of_reaction_kj_per_mol": 5.8}